# Bond strengths of C#CCCC#CCC=C, computed (gas phase, 298.15 K, ±2 kJ/mol)

{"bond": "C-C", "radicals_formed": "C#C[CH2] + [CH2]C#CCC=C", "bond_dissociation_enthalpy_kj_per_mol": 281.6}
{"bond": "C-H", "radicals_formed": "C#CCCC#C[CH]C=C + [H]", "bond_dissociation_enthalpy_kj_per_mol": 328.7}
{"bond": "C-C", "radicals_formed": "C#CCCC#C[CH2] + [CH]=C", "bond_dissociation_enthalpy_kj_per_mol": 372.7}
{"bond": "C-H", "radicals_formed": "C#CC[CH]C#CCC=C + [H]", "bond_dissociation_enthalpy_kj_per_mol": 376.2}
{"bond": "C-H", "radicals_formed": "C#C[CH]CC#CCC=C + [H]", "bond_dissociation_enthalpy_kj_per_mol": 377.3}
{"bond": "C-H", "radicals_formed": "C#CCCC#CC[C]=C + [H]", "bond_dissociation_enthalpy_kj_per_mol": 456.3}
{"bond": "C-C", "radicals_formed": "[C]#CCCC#C + [CH2]C=C", "bond_dissociation_enthalpy_kj_per_mol": 459.6}
{"bond": "C-H", "radicals_formed": "[CH]=CCC#CCCC#C + [H]", "bond_dissociation_enthalpy_kj_per_mol": 467.4}
{"bond": "C-C", "radicals_formed": "C#CC[CH2] + [C]#CCC=C", "bond_dissociation_enthalpy_kj_per_mol": 524.2}
{"bond": "C-C", "radicals_formed": "[C]#C + [CH2]CC#CCC=C", "bond_dissociation_enthalpy_kj_per_mol": 526.3}
{"bond": "C-H", "radicals_formed": "[C]#CCCC#CCC=C + [H]", "bond_dissociation_enthalpy_kj_per_mol": 557.8}